## Conformers, computed (isolated molecules, atoms numbered as in the SMILES, hydrogens last, from a machine-learned potential, ±0.1 kcal/mol)

### O=C[C@@H](CBr)CC[N+](=O)[O-]

conformer  shape                                                                                      relative energy (kcal/mol)
1          O1-C2-C3-C4 -132°; C2-C3-C4-Br5 64°; C2-C3-C6-C7 70°; C3-C6-C7-N8 64°; C6-C7-N8-O9 81°     0.00
2          O1-C2-C3-C4 15°; C2-C3-C4-Br5 75°; C2-C3-C6-C7 179°; C3-C6-C7-N8 -57°; C6-C7-N8-O9 108°    0.60
3          O1-C2-C3-C4 -103°; C2-C3-C4-Br5 -63°; C2-C3-C6-C7 62°; C3-C6-C7-N8 58°; C6-C7-N8-O9 77°    1.02
4          O1-C2-C3-C4 -156°; C2-C3-C4-Br5 -174°; C2-C3-C6-C7 -81°; C3-C6-C7-N8 62°; C6-C7-N8-O9 94°  1.77
5          O1-C2-C3-C4 18°; C2-C3-C4-Br5 75°; C2-C3-C6-C7 178°; C3-C6-C7-N8 -172°; C6-C7-N8-O9 -93°   2.77

### O=CCC[C@@H](CC(=O)O)c1ccccc1

conformer  shape                                                                                     relative energy (kcal/mol)
1          O1-C2-C3-C4 -6°; C2-C3-C4-C5 -71°; C3-C4-C5-C6 178°; C4-C5-C6-C7 -172°; C5-C6-C7-O8 26°   0.00
2          O1-C2-C3-C4 -4°; C2-C3-C4-C5 -69°; C3-C4-C5-C6 179°; C4-C5-C6-C7 -62°; C5-C6-C7-O8 106°   0.56
3          O1-C2-C3-C4 -1°; C2-C3-C4-C5 -180°; C3-C4-C5-C6 176°; C4-C5-C6-C7 -59°; C5-C6-C7-O8 128°  1.07
4          O1-C2-C3-C4 126°; C2-C3-C4-C5 -65°; C3-C4-C5-C6 176°; C4-C5-C6-C7 -170°; C5-C6-C7-O8 29°  1.37
5          O1-C2-C3-C4 2°; C2-C3-C4-C5 -179°; C3-C4-C5-C6 73°; C4-C5-C6-C7 -169°; C5-C6-C7-O8 36°    1.72

### O=[N+]([O-])[C@@H](CCC(F)(F)F)Cc1ccccc1

conformer  shape                                                                                        relative energy (kcal/mol)
1          O1-N2-C4-C5 112°; N2-C4-C5-C6 -58°; C4-C5-C6-C7 -174°; C5-C6-C7-F8 -58°; N2-C4-C11-C12 61°   0.00
2          O1-N2-C4-C5 -54°; N2-C4-C5-C6 -59°; C4-C5-C6-C7 -178°; C5-C6-C7-F8 179°; N2-C4-C11-C12 173°  0.18
3          O1-N2-C4-C5 127°; N2-C4-C5-C6 -57°; C4-C5-C6-C7 -175°; C5-C6-C7-F8 60°; N2-C4-C11-C12 176°   0.20
4          O1-N2-C4-C5 118°; N2-C4-C5-C6 -59°; C4-C5-C6-C7 -76°; C5-C6-C7-F8 -57°; N2-C4-C11-C12 60°    0.61
5          O1-N2-C4-C5 -42°; N2-C4-C5-C6 -59°; C4-C5-C6-C7 -76°; C5-C6-C7-F8 63°; N2-C4-C11-C12 173°    0.68

### OC[C@@H](CCCl)Cc1ccccc1

conformer  shape                                                                                       relative energy (kcal/mol)
1          H14-O1-C2-C3 -174°; O1-C2-C3-C4 -56°; C2-C3-C4-C5 -52°; C3-C4-C5-Cl6 -58°; C2-C3-C7-C8 62°  0.00
2          H14-O1-C2-C3 -67°; O1-C2-C3-C4 -44°; C2-C3-C4-C5 -52°; C3-C4-C5-Cl6 -59°; C2-C3-C7-C8 -57°  0.34
3          H14-O1-C2-C3 85°; O1-C2-C3-C4 -61°; C2-C3-C4-C5 -57°; C3-C4-C5-Cl6 85°; C2-C3-C7-C8 61°     0.71
4          H14-O1-C2-C3 77°; O1-C2-C3-C4 -67°; C2-C3-C4-C5 -175°; C3-C4-C5-Cl6 58°; C2-C3-C7-C8 60°    1.12
5          H14-O1-C2-C3 48°; O1-C2-C3-C4 65°; C2-C3-C4-C5 -62°; C3-C4-C5-Cl6 -58°; C2-C3-C7-C8 173°    1.28

### OC[C@@H](CCCl)c1ccccc1

conformer  shape                                                                                        relative energy (kcal/mol)
1          H13-O1-C2-C3 56°; O1-C2-C3-C4 177°; C2-C3-C4-C5 -178°; C3-C4-C5-Cl6 63°; C2-C3-C7-C8 119°    0.00
2          H13-O1-C2-C3 -175°; O1-C2-C3-C4 -55°; C2-C3-C4-C5 -173°; C3-C4-C5-Cl6 64°; C2-C3-C7-C8 120°  1.07
3          H13-O1-C2-C3 -67°; O1-C2-C3-C4 -63°; C2-C3-C4-C5 -176°; C3-C4-C5-Cl6 179°; C2-C3-C7-C8 96°   1.18
4          H13-O1-C2-C3 -180°; O1-C2-C3-C4 61°; C2-C3-C4-C5 -175°; C3-C4-C5-Cl6 179°; C2-C3-C7-C8 112°  1.56
5          H13-O1-C2-C3 55°; O1-C2-C3-C4 179°; C2-C3-C4-C5 -63°; C3-C4-C5-Cl6 -62°; C2-C3-C7-C8 115°    1.62

### SCC[C@@H](Br)CBr

conformer  shape                                                                      relative energy (kcal/mol)
1          H8-S1-C2-C3 62°; S1-C2-C3-C4 59°; C2-C3-C4-Br5 65°; C3-C4-C6-Br7 68°       0.00
2          H8-S1-C2-C3 -63°; S1-C2-C3-C4 -179°; C2-C3-C4-Br5 66°; C3-C4-C6-Br7 68°    0.77
3          H8-S1-C2-C3 64°; S1-C2-C3-C4 174°; C2-C3-C4-Br5 -69°; C3-C4-C6-Br7 60°     1.05
4          H8-S1-C2-C3 -80°; S1-C2-C3-C4 58°; C2-C3-C4-Br5 57°; C3-C4-C6-Br7 171°     1.66
5          H8-S1-C2-C3 -60°; S1-C2-C3-C4 -56°; C2-C3-C4-Br5 -178°; C3-C4-C6-Br7 -52°  1.78